# Bond dissociation enthalpies, calculated (gas phase, 298.15 K, ±0.02 eV)

## c1ncc2ncsc2n1

| bond | radicals formed | bond dissociation enthalpy (eV) |
| --- | --- | --- |
| C-H | [c]1ncnc2scnc12 + [H] (hydrogen atom) | 4.649 |
| C-H | [c]1ncc2ncsc2n1 + [H] (hydrogen atom) | 4.768 |
| C-H | [c]1nc2cncnc2s1 + [H] (hydrogen atom) | 4.781 |

## c1ncc2nnoc2n1

| bond | radicals formed | bond dissociation enthalpy (eV) |
| --- | --- | --- |
| C-H | [c]1ncnc2onnc12 + [H] (hydrogen atom) | 4.684 |
| C-H | [c]1ncc2nnoc2n1 + [H] (hydrogen atom) | 4.778 |